Bond lengths and angles (computed, isolated molecules, atoms numbered as in the SMILES, hydrogens last)

C#C[C@H](N(c1nnno1)[C@H](Cl)/C=N/c1ccccc1F)S(N)(=O)=O

bond: length (Å)
C1#C2: 1.203
C2-C3: 1.454
C3-N4: 1.453
N4-C5: 1.350
C5:N6: 1.315
N6:N7: 1.363
N7:N8: 1.241
N8:O9: 1.464
N4-C10: 1.432
C10-Cl11: 1.801
C10-C12: 1.505
C12=N13: 1.266
N13-C14: 1.410
C14:C15: 1.395
C15:C16: 1.387
C16:C17: 1.391
C17:C18: 1.390
C18:C19: 1.382
C19-F20: 1.346
C3-S21: 1.828
S21-N22: 1.619
S21=O23: 1.420
S21=O24: 1.425
O9:C5: 1.313
C19:C14: 1.394

angle: value (degrees)
C1-C2-C3: 178.0
C2-C3-N4: 112.4
C2-C3-S21: 109.3
N4-C3-S21: 110.4
C3-N4-C5: 117.5
C3-N4-C10: 120.1
C5-N4-C10: 122.4
N4-C5-N6: 125.1
N4-C5-O9: 120.9
N6-C5-O9: 114.0
C5-N6-N7: 103.3
N6-N7-N8: 113.8
N7-N8-O9: 106.2
N8-O9-C5: 102.8

C#C[C@H](N(c1nnno1)[C@@H](Cl)/C=N/c1ccccc1F)S(N)(=O)=O

bond: length (Å)
C1#C2: 1.203
C2-C3: 1.454
C3-N4: 1.450
N4-C5: 1.344
C5:N6: 1.314
N6:N7: 1.365
N7:N8: 1.239
N8:O9: 1.465
N4-C10: 1.449
C10-Cl11: 1.779
C10-C12: 1.513
C12=N13: 1.266
N13-C14: 1.412
C14:C15: 1.394
C15:C16: 1.387
C16:C17: 1.391
C17:C18: 1.390
C18:C19: 1.382
C19-F20: 1.346
C3-S21: 1.849
S21-N22: 1.616
S21=O23: 1.425
S21=O24: 1.425
O9:C5: 1.317
C19:C14: 1.393

angle: value (degrees)
C1-C2-C3: 178.8
C2-C3-N4: 114.0
C2-C3-S21: 111.5
N4-C3-S21: 112.7
C3-N4-C5: 121.0
C3-N4-C10: 117.9
C5-N4-C10: 121.0
N4-C5-N6: 126.2
N4-C5-O9: 120.2
N6-C5-O9: 113.6
C5-N6-N7: 103.6
N6-N7-N8: 113.8
N7-N8-O9: 106.1
N8-O9-C5: 102.9

C#C[C@H](N(c1nnno1)[C@@H](Cl)/C=N\c1ccccc1F)S(N)(=O)=O

bond: length (Å)
C1#C2: 1.204
C2-C3: 1.456
C3-N4: 1.452
N4-C5: 1.348
C5:N6: 1.313
N6:N7: 1.366
N7:N8: 1.241
N8:O9: 1.457
N4-C10: 1.445
C10-Cl11: 1.788
C10-C12: 1.522
C12=N13: 1.266
N13-C14: 1.416
C14:C15: 1.394
C15:C16: 1.389
C16:C17: 1.392
C17:C18: 1.389
C18:C19: 1.381
C19-F20: 1.348
C3-S21: 1.848
S21-N22: 1.614
S21=O23: 1.424
S21=O24: 1.423
O9:C5: 1.317
C19:C14: 1.390

angle: value (degrees)
C1-C2-C3: 179.0
C2-C3-N4: 113.5
C2-C3-S21: 110.8
N4-C3-S21: 114.7
C3-N4-C5: 120.8
C3-N4-C10: 119.0
C5-N4-C10: 120.1
N4-C5-N6: 126.2
N4-C5-O9: 120.3
N6-C5-O9: 113.5
C5-N6-N7: 103.6
N6-N7-N8: 113.5
N7-N8-O9: 106.3
N8-O9-C5: 103.1

CC(C)(C)[C@@H]1C=C[C@H](C)C=C1

bond: length (Å)
C1-C2: 1.529
C2-C3: 1.529
C2-C4: 1.526
C2-C5: 1.561
C5-C6: 1.502
C6=C7: 1.334
C7-C8: 1.498
C8-C9: 1.533
C8-C10: 1.498
C10=C11: 1.334
C11-C5: 1.502

angle: value (degrees)
C1-C2-C3: 108.1
C1-C2-C4: 109.4
C1-C2-C5: 109.5
C3-C2-C4: 109.4
C3-C2-C5: 109.5
C4-C2-C5: 110.9
C2-C5-C6: 112.5
C2-C5-C11: 112.5
C6-C5-C11: 111.0
C5-C6-C7: 124.3
C6-C7-C8: 124.1
C7-C8-C9: 111.1
C7-C8-C10: 111.3
C9-C8-C10: 111.1

CC(C)/C=C\C=C\C#N

bond: length (Å)
C1-C2: 1.528
C2-C3: 1.528
C2-C4: 1.497
C4=C5: 1.343
C5-C6: 1.447
C6=C7: 1.346
C7-C8: 1.426
C8#N9: 1.159

angle: value (degrees)
C1-C2-C3: 110.5
C1-C2-C4: 109.8
C3-C2-C4: 109.8
C2-C4-C5: 128.0
C4-C5-C6: 125.6
C5-C6-C7: 122.4
C6-C7-C8: 122.0
C7-C8-N9: 179.3

NC(=O)c1cnccc1[N+](=O)[O-]

bond: length (Å)
N1-C2: 1.359
C2=O3: 1.211
C2-C4: 1.503
C4:C5: 1.394
C5:N6: 1.334
N6:C7: 1.333
C7:C8: 1.391
C8:C9: 1.379
C9-N10: 1.469
N10=O11: 1.219
N10-O12: 1.221
C9:C4: 1.387

angle: value (degrees)
N1-C2-O3: 124.1
N1-C2-C4: 114.8
O3-C2-C4: 120.9
C2-C4-C5: 120.3
C2-C4-C9: 123.0
C5-C4-C9: 116.3
C4-C5-N6: 124.2
C5-N6-C7: 117.5
N6-C7-C8: 123.6
C7-C8-C9: 117.2
C8-C9-N10: 118.5
C8-C9-C4: 121.2
N10-C9-C4: 120.3
C9-N10-O11: 117.2